Enthalpies of homolysis (computed, gas phase, 298.15 K, machine-learned potential, ±0.5 kcal/mol)

**CN(C)C1CCN(C(C)(C)C)C1**

| bond | radicals formed | enthalpy of homolysis (kcal/mol) |
| --- | --- | --- |
| C-N | methyl radical, [CH3] + C[N]C1CCN(C(C)(C)C)C1 | 78.2 |
| C-N | C[N]C + CC(C)(C)N1C[CH]CC1 | 77.6 |
| C-N | CN(C)C1CC[N]C1 + tert-butyl radical, C[C](C)C | 74.5 |
| C-C | C[C](C)N1CCC(N(C)C)C1 + methyl radical, [CH3] | 80.1 |
| C-H | [CH2]N(C)C1CCN(C(C)(C)C)C1 + hydrogen atom, [H] | 92.2 |
| C-H | CN(C)[C]1CCN(C(C)(C)C)C1 + hydrogen atom, [H] | 90.8 |
| C-H | CN(C)C1[CH]CN(C(C)(C)C)C1 + hydrogen atom, [H] | 98.5 |
| C-H | CN(C)C1C[CH]N(C(C)(C)C)C1 + hydrogen atom, [H] | 89.2 |
| C-H | [CH2]C(C)(C)N1CCC(N(C)C)C1 + hydrogen atom, [H] | 102.1 |
| C-H | CN(C)C1[CH]N(C(C)(C)C)CC1 + hydrogen atom, [H] | 89.4 |

**OCCC=CP**

| bond | radicals formed | enthalpy of homolysis (kcal/mol) |
| --- | --- | --- |
| C-O | hydroxyl radical, [OH] + [CH2]CC=CP | 95.4 |
| C-C | [CH2]O + [CH2]C=CP | 71.5 |
| C-C | [CH2]CO + [CH]=CP | 100.3 |
| C-P | [CH]=CCCO + [PH2] | 81.8 |
| O-H | [O]CCC=CP + hydrogen atom, [H] | 106.4 |
| C-H | O[CH]CC=CP + hydrogen atom, [H] | 94.9 |
| C-H | OC[CH]C=CP + hydrogen atom, [H] | 86.0 |
| C-H | OCC[C]=CP + hydrogen atom, [H] | 106.1 |
| C-H | OCCC=[C]P + hydrogen atom, [H] | 103.1 |
| P-H | OCCC=C[PH] + hydrogen atom, [H] | 76.4 |

**C1NCC2OCSC2O1**

| bond | radicals formed | enthalpy of homolysis (kcal/mol) |
| --- | --- | --- |
| C-H | [CH]1NCC2OCSC2O1 + hydrogen atom, [H] | 97.2 |
| N-H | C1[N]CC2OCSC2O1 + hydrogen atom, [H] | 99.6 |
| C-H | [CH]1NCOC2SCOC12 + hydrogen atom, [H] | 96.2 |
| C-H | C1NC[C]2OCSC2O1 + hydrogen atom, [H] | 96.1 |
| C-H | [CH]1OC2CNCOC2S1 + hydrogen atom, [H] | 91.2 |
| C-H | C1NCC2OCS[C]2O1 + hydrogen atom, [H] | 94.4 |